**Conformers, calculated (isolated molecules, atoms numbered as in the SMILES, hydrogens last, from a machine-learned potential, ±0.4 kJ/mol)**

ONc1n[nH]nc1CC#CS:

conformer: shape, energy above the lowest (kJ/mol)
1: H12-O1-N2-C3 112°; O1-N2-C3-N4 136°; N6-C7-C8-C9 136°, 0.00
2: H12-O1-N2-C3 115°; O1-N2-C3-N4 136°; N6-C7-C8-C9 132°, 2.03
3: H12-O1-N2-C3 112°; O1-N2-C3-N4 136°; N6-C7-C8-C9 134°, 2.36
4: H12-O1-N2-C3 102°; O1-N2-C3-N4 95°; N6-C7-C8-C9 -133°, 4.80

ONc1ncc(C(F)F)n1C(F)F:

1: H14-O1-N2-C3 118°; O1-N2-C3-N4 129°; C5-C6-C7-F8 118°; C6-N10-C11-F12 140°, 0.00
2: H14-O1-N2-C3 113°; O1-N2-C3-N4 104°; C5-C6-C7-F8 120°; C6-N10-C11-F12 -139°, 2.80
3: H14-O1-N2-C3 139°; O1-N2-C3-N4 114°; C5-C6-C7-F8 -119°; C6-N10-C11-F12 40°, 3.90
4: H14-O1-N2-C3 -56°; O1-N2-C3-N4 114°; C5-C6-C7-F8 109°; C6-N10-C11-F12 46°, 9.69
5: H14-O1-N2-C3 129°; O1-N2-C3-N4 133°; C5-C6-C7-F8 -121°; C6-N10-C11-F12 130°, 11.51

ONc1ncc2[nH]nnc2n1:

1: H12-O1-N2-C3 12°; O1-N2-C3-N4 165°; hydrogen bond O1-H···N11 1.95 Å, 0.00
2: H12-O1-N2-C3 -101°; O1-N2-C3-N4 40°, 5.12

ONc1ncc2c(n1)[C@@H](Br)C2:

1: H12-O1-N2-C3 -14°; O1-N2-C3-N4 19°; hydrogen bond O1-H···N4 1.95 Å, 0.00
2: H12-O1-N2-C3 14°; O1-N2-C3-N4 163°; hydrogen bond O1-H···N8 1.96 Å, 0.95

ONc1ncc2ccc3ccccc3c2c1S:

1: H18-O1-N2-C3 4°; O1-N2-C3-N4 -10°; C15-C16-S17-H27 -150°; hydrogen bond O1-H···N4 1.87 Å, 0.00
2: H18-O1-N2-C3 106°; O1-N2-C3-N4 113°; C15-C16-S17-H27 153°, 6.89
3: H18-O1-N2-C3 -11°; O1-N2-C3-N4 16°; C15-C16-S17-H27 -43°; hydrogen bond O1-H···N4 1.89 Å, 9.11
4: H18-O1-N2-C3 50°; O1-N2-C3-N4 -112°; C15-C16-S17-H27 -168°, 13.36

ONc1nccc(/C=N/c2nnc(/C=N/OC(F)F)o2)n1:

1: H22-O1-N2-C3 -14°; O1-N2-C3-N4 18°; C6-C7-C8-N9 2°; C8-N9-C10-N11 19°; N12-C13-C14-N15 179°; hydrogen bond O1-H···N4 1.96 Å, 0.00
2: H22-O1-N2-C3 14°; O1-N2-C3-N4 -18°; C6-C7-C8-N9 -3°; C8-N9-C10-N11 -23°; N12-C13-C14-N15 178°; hydrogen bond O1-H···N4 1.96 Å, 0.09
3: H22-O1-N2-C3 14°; O1-N2-C3-N4 164°; C6-C7-C8-N9 0°; C8-N9-C10-N11 0°; N12-C13-C14-N15 180°; hydrogen bond O1-H···N21 1.98 Å, 1.26
4: H22-O1-N2-C3 -15°; O1-N2-C3-N4 -163°; C6-C7-C8-N9 2°; C8-N9-C10-N11 22°; N12-C13-C14-N15 -178°; hydrogen bond O1-H···N21 1.98 Å, 3.44
5: H22-O1-N2-C3 14°; O1-N2-C3-N4 164°; C6-C7-C8-N9 -1°; C8-N9-C10-N11 -179°; N12-C13-C14-N15 180°; hydrogen bond O1-H···N21 1.97 Å, 3.97